Geometry (computed, isolated molecules, Å, at the energy minimum):

**CN(/C=C/Br)CB(O)O, C4H9BBrNO2**

18
CN(/C=C/Br)CB(O)O C4H9BBrNO2
H 0.709 0.518 -2.271
C 1.422 -0.095 0.146
B 0.909 -1.582 0.375
H -0.120 1.258 1.718
C -0.129 0.668 -1.595
O -0.388 -1.883 0.656
Br -2.938 1.959 1.962
N 0.382 0.861 -0.256
H 1.875 0.270 1.072
H -0.673 1.557 -1.908
C -0.536 1.173 0.721
H -2.363 1.324 -0.410
O 1.819 -2.589 0.302
H 2.217 -0.071 -0.600
H -0.801 -0.197 -1.672
H -0.961 -1.112 0.728
H 1.426 -3.443 0.498
C -1.850 1.385 0.534

Rotational constants (GHz): 2.332, 0.428, 0.389

**CN(/C=C\Br)CB(O)O, C4H9BBrNO2**

18
CN(/C=C\Br)CB(O)O C4H9BBrNO2
H -2.020 -0.288 0.837
H 3.213 -1.596 0.777
H -0.707 -0.611 -1.563
H -1.122 -1.329 1.942
Br 2.983 0.844 0.188
H 0.850 0.172 -1.401
H -0.293 1.756 0.916
H 0.927 -2.281 0.980
C 1.127 -1.260 0.664
B -0.776 1.534 -0.910
O -0.752 2.264 0.236
C 2.411 -0.902 0.590
C -1.227 -1.032 0.901
H -1.641 2.945 -1.909
N 0.017 -0.446 0.425
C -0.135 0.088 -0.941
O -1.330 2.047 -2.040
H -1.526 -1.905 0.307

Rotational constants (GHz): 1.499, 0.705, 0.538

**CN(/C=C/Br)CC(C)(C)C, C8H16BrN**

26
CN(/C=C/Br)CC(C)(C)C C8H16BrN
C 0.662 -0.791 -0.745
H -0.472 0.725 -1.770
C 0.111 0.641 -0.849
H 1.023 -0.744 1.399
N -0.715 1.113 0.240
H 0.958 1.327 -0.945
H 2.286 -0.336 -2.116
H 1.901 -2.053 -1.993
H -2.446 0.479 -0.704
H 0.839 -0.977 -2.903
H 2.400 -0.218 0.425
H -1.802 1.756 2.713
H 1.989 -1.931 0.522
Br 0.161 2.814 3.899
C -2.127 0.832 0.273
C -0.769 1.962 2.495
H -1.156 -1.716 -1.496
H -1.046 -1.673 0.269
H -0.073 -2.819 -0.647
H -2.681 1.742 0.519
C -0.474 -1.805 -0.649
C 1.469 -1.053 -2.015
H -2.385 0.071 1.017
H 0.914 1.906 1.242
C 1.570 -0.925 0.474
C -0.138 1.674 1.345

Rotational constants (GHz): 1.985, 0.339, 0.314

**CN(/C=C\Br)CC(C)(C)C, C8H16BrN**

26
CN(/C=C\Br)CC(C)(C)C C8H16BrN
C -1.870 0.088 -0.652
H 0.190 2.365 -1.142
C 1.898 0.788 0.754
H -1.607 1.115 -0.400
H -2.327 -2.530 0.026
H 0.712 1.137 -2.300
H -0.645 -3.055 0.095
H -2.886 -0.093 -0.299
Br 1.836 3.679 1.004
C 0.963 1.628 -1.362
H -0.604 0.301 1.775
N 1.099 0.610 -0.339
H -1.870 -0.011 -1.739
H 0.507 -0.891 -1.637
C -1.325 -2.327 -0.351
H -1.332 -2.486 -1.431
H 2.227 -0.142 1.208
C -0.908 -0.710 1.504
H 1.172 -1.445 -0.102
C 2.350 1.897 1.362
H 3.036 1.820 2.187
H -0.228 -1.413 1.990
C 0.517 -0.696 -0.560
H -1.909 -0.882 1.904
H 1.908 2.155 -1.485
C -0.903 -0.901 -0.009

Rotational constants (GHz): 2.091, 0.384, 0.379

**CN(/C=C/Br)CCCO, C6H12BrNO**

21
CN(/C=C/Br)CCCO C6H12BrNO
C -0.716 0.878 1.261
N 0.214 0.465 0.226
H -1.526 0.158 1.325
O 0.066 -2.375 0.689
C -0.427 0.132 -1.052
C 1.356 1.252 0.099
C 1.721 2.243 0.919
H -0.920 -3.294 -0.805
H 0.367 0.042 -1.794
H 0.477 -1.515 0.838
H 1.997 0.980 -0.729
C -1.211 -1.173 -1.017
H 0.514 -2.417 -1.336
H -0.206 0.897 2.222
H -1.639 -1.322 -2.011
H -2.048 -1.113 -0.320
Br 3.382 3.104 0.696
C -0.352 -2.376 -0.663
H -1.076 0.958 -1.372
H 1.156 2.602 1.761
H -1.132 1.872 1.061

Rotational constants (GHz): 2.841, 0.351, 0.345

**CN(/C=C\Br)CCCO, C6H12BrNO**

21
CN(/C=C\Br)CCCO C6H12BrNO
H -2.032 -1.193 -1.629
H 2.107 1.624 1.994
N -0.694 -0.317 -0.219
H -1.314 -2.167 0.627
O 0.163 1.812 1.505
C -1.311 -0.393 -1.480
H -2.477 -0.825 0.739
H 1.114 -0.658 1.895
C 0.741 -0.658 -0.241
C -1.422 -1.085 0.783
C 1.492 -0.176 0.992
Br 0.010 1.935 -2.442
H 2.533 -0.490 0.880
H 0.855 -1.746 -0.349
C 1.452 1.333 1.174
H -1.056 -0.833 1.774
H 1.822 1.819 0.263
C -1.118 0.434 -2.508
H 1.175 -0.192 -1.124
H -0.426 1.478 0.817
H -1.614 0.298 -3.453

Rotational constants (GHz): 1.505, 0.761, 0.593